Distorted molecules: calculated positions (bohr), displacements from the relaxed shape (bohr), forces (hartree/bohr, ±0.00018) and work on the way back, half of force times distance (hartree); atoms in the order of the SMILES, hydrogens last

C[S@@](=O)CO[SiH2]c1ccccc1

24
positions, displacements, forces, work
C -7.151 1.572 2.724 -0.099 -0.002 0.119 0.0664 0.0399 -0.0896 0.0087
S -4.696 1.935 5.138 0.060 0.059 0.060 0.0076 -0.0413 -0.0083 0.0012
O -3.714 -0.755 5.660 0.046 -0.045 0.094 -0.0138 0.0334 -0.0058 0.0013
C -2.184 3.193 3.079 0.107 -0.118 -0.064 -0.0676 0.0604 0.0126 0.0076
O -1.487 1.641 1.297 0.064 -0.048 0.074 0.0094 -0.0278 -0.0428 0.0006
Si 0.020 -1.082 1.615 -0.015 -0.089 -0.055 0.0199 0.0021 0.0225 0.0009
C 2.239 -1.267 -1.114 0.036 -0.066 -0.025 -0.0114 0.1026 0.0379 0.0041
C 2.753 -3.393 -2.228 0.081 0.152 -0.009 -0.0379 -0.1433 0.0228 0.0125
C 4.346 -3.777 -4.148 0.003 -0.006 0.089 0.0345 0.0223 -0.0534 0.0024
C 5.516 -1.645 -5.155 -0.053 -0.002 0.010 -0.0044 -0.0041 0.0245 -0.0002
C 5.205 0.691 -4.047 0.088 -0.018 0.031 -0.0288 -0.0082 0.0220 0.0009
C 3.531 0.907 -2.020 0.079 -0.014 0.038 -0.0040 0.0023 -0.0041 0.0003
H -7.637 3.514 1.811 0.087 0.069 -0.268 -0.0025 -0.0298 0.0308 0.0053
H -8.580 0.458 3.426 0.017 -0.002 0.051 -0.0353 -0.0184 0.0148 -0.0001
H -6.260 0.650 0.794 -0.072 0.040 -0.217 -0.0168 0.0111 0.0554 0.0052
H -0.850 3.813 4.364 -0.092 0.110 -0.108 0.0396 0.0016 0.0301 0.0034
H -3.012 5.086 2.420 -0.002 0.014 0.067 0.0073 -0.0258 -0.0043 0.0003
H 1.538 -0.699 4.061 0.086 0.058 0.003 -0.0099 -0.0071 -0.0153 0.0007
H -1.559 -3.369 1.569 0.006 -0.108 -0.043 -0.0004 0.0019 0.0000 0.0001
H 1.823 -5.246 -1.426 0.113 -0.032 0.101 0.0132 0.0363 -0.0156 0.0006
H 4.625 -5.508 -5.152 -0.051 0.091 -0.063 -0.0012 -0.0117 0.0053 0.0007
H 6.820 -1.770 -6.598 -0.043 0.041 0.140 0.0224 -0.0075 -0.0335 0.0030
H 6.044 2.333 -4.773 -0.015 -0.035 0.032 0.0138 0.0174 -0.0093 0.0006
H 3.159 2.792 -1.282 0.057 0.029 -0.044 -0.0001 -0.0061 0.0032 0.0002

Sum of the work: 0.0599 hartree. Energy above the relaxed shape: 0.0600 hartree

C#CC/C=C/C(=C)[N+](=O)[O-]

17
positions, displacements, forces, work
C -1.098 -0.848 6.456 0.147 -0.042 0.025 -0.0229 0.0073 -0.0306 0.0022
C -2.345 -0.471 4.564 0.043 -0.022 0.070 0.0016 -0.0047 -0.0060 0.0001
C -3.769 -0.065 2.131 -0.036 -0.058 0.003 0.0741 0.0080 0.0186 0.0015
C -2.010 0.115 -0.192 0.044 -0.089 -0.038 -0.0732 0.0181 0.0166 0.0027
C 0.425 0.040 -0.078 -0.031 0.080 0.049 0.0492 -0.0109 -0.0226 0.0018
C 1.953 0.326 -2.412 -0.024 0.029 -0.004 0.0002 0.0362 -0.0235 -0.0006
C 1.594 2.075 -4.391 -0.032 0.101 -0.140 -0.0206 -0.0808 0.1313 0.0129
N 4.224 -1.414 -2.526 0.053 0.014 0.116 -0.0169 0.0392 -0.0622 0.0038
O 4.467 -2.943 -0.936 -0.039 -0.026 -0.027 0.0040 -0.0376 0.0537 0.0003
O 5.566 -1.284 -4.422 0.063 -0.013 0.097 -0.0011 0.0087 0.0022 0.0000
H -0.215 -1.111 8.191 0.036 0.014 0.049 0.0104 -0.0030 0.0154 -0.0005
H -4.844 1.568 2.426 0.006 -0.154 0.130 -0.0154 0.0296 -0.0041 0.0026
H -5.017 -1.512 1.883 0.077 0.017 0.062 -0.0344 -0.0427 -0.0072 0.0019
H -3.038 0.572 -1.923 -0.017 0.021 0.003 0.0057 -0.0053 0.0013 0.0001
H 1.345 -0.494 1.651 -0.087 0.009 0.046 0.0057 0.0019 0.0036 0.0002
H 0.014 3.180 -4.122 -0.089 -0.142 -0.017 -0.0256 0.0293 -0.0082 0.0009
H 2.914 1.950 -5.672 0.056 -0.058 0.201 0.0592 0.0066 -0.0782 0.0064

Sum of the work: 0.0363 hartree. Energy above the relaxed shape: 0.0370 hartree

COc1ccc([C@@H]2C(=O)N[C@@H]2C(N)=O)cc1

28
positions, displacements, forces, work
C -5.828 -5.845 0.999 0.077 0.251 0.024 -0.0558 -0.1646 -0.0857 0.0238
O -4.959 -4.266 2.504 -0.089 0.013 -0.136 0.0577 0.1159 0.1295 0.0106
C -3.480 -2.273 1.822 -0.004 0.126 0.241 -0.0489 -0.1097 -0.0941 0.0182
C -2.900 -2.226 -0.670 0.085 -0.049 0.319 0.0150 0.0309 -0.0684 0.0110
C -1.469 -0.253 -1.712 0.042 -0.081 0.151 0.0002 0.0006 -0.0898 0.0068
C -0.442 1.564 -0.205 0.088 -0.051 0.007 0.0025 0.0038 0.0329 -0.0001
C 1.228 3.688 -1.095 0.147 -0.070 0.042 -0.0803 0.0580 -0.0540 0.0091
C 2.210 3.577 -3.981 0.109 0.017 -0.129 0.0485 -0.0252 0.1157 0.0050
O 1.290 3.597 -5.961 0.083 0.004 -0.027 -0.0158 0.0024 -0.0586 -0.0001
N 4.752 3.329 -2.876 0.195 -0.013 0.132 -0.1754 -0.0107 0.0236 0.0155
C 3.838 3.972 -0.322 -0.110 0.158 0.029 0.0554 -0.0877 -0.0059 0.0101
C 4.583 1.790 1.410 -0.187 -0.049 -0.136 0.0842 -0.0046 0.0752 0.0129
N 5.693 -0.406 0.553 0.265 0.027 -0.024 -0.0444 -0.0360 -0.0418 0.0059
O 5.169 2.173 3.678 0.370 -0.167 -0.111 -0.0414 0.0169 -0.0227 0.0078
C -1.068 1.250 2.378 -0.003 -0.129 0.008 0.0472 0.0732 0.0084 0.0048
C -2.521 -0.633 3.305 -0.013 -0.027 0.045 0.0163 0.0505 0.1380 -0.0023
H -4.422 -7.042 -0.236 0.001 0.056 -0.185 -0.0117 0.0180 0.0268 0.0020
H -7.128 -5.263 -0.467 0.071 -0.043 -0.094 -0.0114 0.0149 -0.0019 0.0006
H -6.904 -7.289 2.289 0.031 0.130 0.136 0.0164 0.0197 -0.0312 0.0006
H -3.659 -3.421 -2.116 0.069 0.103 0.213 -0.0063 -0.0113 0.0060 0.0002
H -1.264 0.063 -4.167 -0.104 0.066 -0.296 -0.0055 -0.0179 0.0805 0.0122
H 0.186 5.579 -1.176 0.005 0.000 -0.374 0.0073 -0.0231 0.0136 0.0025
H 6.081 3.509 -3.896 -0.080 -0.212 0.067 0.1352 0.0241 -0.0719 0.0104
H 4.898 5.453 0.369 0.351 -0.198 0.019 -0.0010 0.0465 0.0213 0.0046
H 5.070 -0.834 -1.366 0.003 -0.021 -0.122 0.0174 -0.0039 0.0513 0.0031
H 5.682 -1.841 2.042 0.022 0.028 0.246 0.0000 0.0372 -0.0473 0.0053
H -0.272 2.788 3.680 0.029 0.051 -0.012 -0.0135 -0.0293 -0.0151 0.0009
H -2.921 -0.877 5.427 -0.010 -0.066 0.176 0.0082 0.0113 -0.0344 0.0034

Sum of the work: 0.1845 hartree. Energy above the relaxed shape: 0.1826 hartree

CC=C=CCO

14
positions, displacements, forces, work
C -3.455 -2.318 2.870 -0.150 -0.416 -0.195 0.0614 0.1421 0.1145 0.0453
C -2.125 -2.305 0.714 -0.252 -0.102 0.081 0.0879 0.0943 -0.1134 0.0205
C -0.888 -0.452 -0.542 -0.125 -0.106 0.022 0.0175 0.0258 0.0029 0.0024
C 0.461 1.644 -1.590 0.102 0.110 0.128 -0.2133 -0.1718 0.0337 0.0182
C 2.717 2.142 -0.948 -0.347 -0.106 0.295 0.2219 0.1168 -0.0080 0.0459
O 4.521 2.210 -3.460 -0.044 0.207 -0.002 -0.0323 -0.0876 0.0113 0.0084
H -3.230 0.219 3.681 0.054 0.165 -0.008 -0.0146 -0.0793 -0.0147 0.0069
H -5.204 -2.662 2.542 0.060 -0.169 -0.284 -0.1189 -0.0297 -0.0033 0.0006
H -2.378 -3.409 4.117 0.103 -0.335 -0.427 -0.0024 -0.0199 0.0331 0.0039
H -1.876 -3.994 -0.048 -0.105 0.085 0.138 0.0112 -0.0780 -0.0429 0.0069
H -0.684 2.420 -2.919 -0.026 -0.200 0.209 -0.0165 0.0391 -0.0408 0.0080
H 2.976 4.180 -1.197 -0.223 -0.052 -0.480 -0.0051 0.0083 0.0361 0.0083
H 4.047 1.381 0.421 0.228 0.270 0.117 -0.0222 -0.0076 0.0058 0.0032
H 4.096 0.326 -3.727 -0.296 0.028 0.318 0.0254 0.0474 -0.0144 0.0054

Sum of the work: 0.1837 hartree. Energy above the relaxed shape: 0.1912 hartree

C=C[C@@](C)(N)O

15
positions, displacements, forces, work
C -1.024 2.548 -3.102 0.026 0.071 -0.036 -0.0175 -0.0552 0.0475 0.0030
C 0.373 1.849 -1.055 -0.028 0.041 0.071 -0.0145 0.0150 -0.0470 0.0012
C -0.185 -0.278 0.619 -0.037 0.072 -0.035 0.0150 -0.0446 0.0458 0.0027
C 2.187 -2.235 0.818 0.085 -0.100 0.029 -0.0521 0.0265 -0.0012 0.0036
N -0.659 0.697 3.134 -0.063 0.003 0.012 0.0542 -0.0533 0.0109 0.0017
O -2.328 -1.739 -0.054 0.019 -0.014 0.059 0.0139 -0.0120 -0.0580 0.0015
H -0.583 4.064 -4.231 -0.042 0.011 0.028 0.0125 0.0313 -0.0233 0.0004
H -2.794 1.477 -3.517 -0.009 -0.008 -0.033 0.0170 0.0128 0.0033 0.0002
H 2.119 2.782 -0.680 0.006 -0.068 0.023 0.0084 0.0086 0.0048 0.0002
H 1.725 -3.698 2.200 0.007 -0.075 0.039 0.0014 0.0047 -0.0014 0.0002
H 2.416 -3.055 -1.013 -0.026 -0.050 0.034 0.0059 -0.0067 -0.0112 0.0001
H 3.747 -1.121 1.342 -0.047 -0.003 -0.017 0.0244 0.0068 0.0076 0.0006
H -2.031 1.850 3.105 0.084 -0.002 0.050 -0.0504 0.0400 0.0003 0.0021
H -1.029 -0.764 4.395 -0.025 -0.045 0.049 0.0027 0.0169 -0.0170 0.0008
H -1.823 -2.387 -1.795 0.161 0.158 -0.103 -0.0210 0.0093 0.0389 0.0030

Sum of the work: 0.0214 hartree. Energy above the relaxed shape: 0.0214 hartree